Computed heats of reaction (isolated molecules, 298.15 K, machine-learned potential, ±0.6 kcal/mol):

| reaction | type | heat of reaction (kcal/mol) |
| --- | --- | --- |
| CCC(C)CCBr + C ⇌ CBr + CCC(C)CC | exchange of groups with methane | 4.9 |
| CCC(C)CCBr ⇌ C=CC(C)CC + Br | loss of hydrogen bromide | 16.4 |
| CCC(C)CCC#N + ClCl ⇌ CC(CCCl)CCC#N + Cl | chlorination of a saturated carbon | -28.3 |
| CCC(C)CCC#N + C ⇌ CCC#N + CCC(C)C | exchange of groups with methane | 2.7 |
| CCC(C)CCC(=O)O + CO ⇌ CCC(C)CCC(=O)OC + O | esterification with methanol | -5.0 |
| CCC(C)CCC(=O)O + CN ⇌ CCC(C)CCC(=O)NC + O | condensation of the acid with methylamine | -5.6 |
| CCC(C)CCC(=O)OC + C ⇌ CCCC + CCCC(=O)OC | exchange of groups with methane | 3.4 |
| CCC(C)CCC(=O)OC + ClCl ⇌ COC(=O)CCC(C)CCCl + Cl | chlorination of a saturated carbon | -28.6 |
| CCC(C)CCC(C)=O + CN ⇌ CCC(C)CCC(C)=NC + O | imine formation with methylamine | 0.0 |
| CCC(C)CCC(C)=O + C#N ⇌ CCC(C)CCC(C)(O)C#N | addition of hydrogen cyanide to the carbonyl group | -10.8 |
| CCC(C)CCC(C)C + C ⇌ CCC + CCCC(C)CC | exchange of groups with methane | 4.1 |
| CCC(C)CCC(C)C + ClCl ⇌ CCC(CCl)CCC(C)C + Cl | chlorination of a saturated carbon | -29.5 |